Electron affinities of radicals, calculated (isolated molecules, 298.15 K, machine-learned potential, ±0.5 kcal/mol):

radical                      anion                         electron affinity (kcal/mol)
CSc1cccc(O[CH]C#N)c1         CSc1cccc(O[CH-]C#N)c1         41.8
[CH2]C(=O)c1ccnc(C2CO2)n1    [CH2-]C(=O)c1ccnc(C2CO2)n1    55.8
[C]#CCCP                     [C-]#CCCP                     69.9
c1ccc(C[N]CC2CC2)cc1         c1ccc(C[N-]CC2CC2)cc1         25.2
[C]#CC1CC(=O)N(OC(C)=O)C1    [C-]#CC1CC(=O)N(OC(C)=O)C1    78.8
C#CC1[CH]C(=O)N(OC(C)=O)C1   C#CC1[CH-]C(=O)N(OC(C)=O)C1   57.6
C#CC1CC(=O)N(OC([CH2])=O)C1  C#CC1CC(=O)N(OC([CH2-])=O)C1  54.8
COC(=O)[CH]C(N)CCO           COC(=O)[CH-]C(N)CCO           48.5
COC(=O)CC([NH])CCO           COC(=O)CC([NH-])CCO           40.6
COC(=O)CC(N)CC[O]            COC(=O)CC(N)CC[O-]            52.9